Calculated bonds broken and formed (isolated molecules, 298.15 K, bond dissociation enthalpies in kcal/mol, from a machine-learned potential, ±0.5 kcal/mol)

CC(=O)CC=CCC#N + Cl → CCl + N#CCC=CCC=O; broken C-C in CC(=O)CC=CCC#N 84.6, Cl-H in Cl 103.0; formed C-Cl in CCl 83.6, C-H in N#CCC=CCC=O 89.2; ΔH 187.6 - 172.8 = 14.8 kcal/mol